Computed proton affinities (gas phase, 298.15 K, from a machine-learned potential, ±0.6 kcal/mol):

**CS(=O)(=O)CNC(=O)OCN**

ion formed	atom	proton affinity (kcal/mol)
CS(=O)(=O)CNC(=O)OC[NH3+]	N	218.0
CS(=O)(=O)CNC(=[OH+])OCN	O	208.4

**N#Cc1cccc(S(=O)(=O)NCBr)c1**

ion formed	atom	proton affinity (kcal/mol)
[NH+]#Cc1cccc(S(=O)(=O)NCBr)c1	N	190.6
N#Cc1cccc(S(=O)(=[OH+])NCBr)c1	O	184.9

**COC(=O)c1cccc(C=CCC#N)c1**

ion formed	atom	proton affinity (kcal/mol)
COC(=[OH+])c1cccc(C=CCC#N)c1	O	202.1
C[OH+]C(=O)c1cccc(C=CCC#N)c1	O	197.1
COC(=O)c1cccc(C=CCC#[NH+])c1	N	191.7